A distorted molecule: computed positions (Å) and forces (kJ/mol/Å, ±0.9); atoms in the order of the SMILES, hydrogens last

## C=CCC[C@@H](O)[C@H](O)[N+](=O)[O-]

Energy above the relaxed shape: 28.7 kJ/mol

atom x y z Fx Fy Fz
C1 3.759 -0.899 -0.467 222.6 -18.9 -131.4
C2 2.815 -0.605 0.359 -152.5 36.8 223.1
C3 1.407 -0.957 0.184 -173.6 2.2 -140.3
C4 0.511 0.299 0.045 -83.8 -88.5 168.5
C5 -0.985 -0.058 -0.085 99.0 14.1 37.5
O6 -1.383 -0.727 1.106 45.1 31.9 -16.6
C7 -1.797 1.214 -0.259 -87.2 81.0 58.1
O8 -1.964 1.935 0.921 36.5 -148.0 42.8
N9 -3.211 0.774 -0.748 234.8 59.6 -112.4
O10 -3.918 0.292 0.079 -154.0 -75.6 121.0
O11 -3.402 0.839 -1.949 -35.9 3.3 -11.9
H12 3.603 -1.421 -1.390 -20.1 -15.5 -25.9
H13 4.770 -0.602 -0.251 23.1 -1.8 -3.7
H14 3.018 -0.121 1.311 27.5 15.1 -17.5
H15 1.268 -1.525 -0.760 19.0 6.0 44.8
H16 0.992 -1.567 0.983 20.7 -1.6 17.3
H17 0.792 0.878 -0.798 37.9 61.0 -68.2
H18 0.577 0.890 0.974 22.6 7.6 -43.6
H19 -1.099 -0.695 -0.948 -28.4 -29.1 -41.4
H20 -2.300 -0.973 1.010 -45.8 -19.5 -0.4
H21 -1.427 1.881 -1.034 -3.8 -17.6 -1.2
H22 -1.959 1.252 1.651 -3.8 97.6 -98.7

Bond to hydrogen, length, relaxed length, force on H away from its neighbour:
C1–H12 1.072 1.082 32.8
C1–H13 1.076 1.080 20.5
C2–H14 1.087 1.086 -3.5
C3–H15 1.110 1.092 -43.5
C3–H16 1.088 1.092 5.7
C4–H17 1.061 1.093 97.6
C4–H18 1.103 1.091 -31.3
C5–H19 1.079 1.095 53.3
O6–H20 0.954 0.963 49.1
C7–H21 1.087 1.086 -11.2
O8–H22 1.000 0.966 -138.8